Computed conformers (isolated molecules, atoms numbered as in the SMILES, hydrogens last, ±0.1 kcal/mol)

CCC[C@H](C)OC(=O)CC(C)(C)C

conformer: shape | ΔE (kcal/mol)
1: C1-C2-C3-C4 179°; C2-C3-C4-C5 -177°; C3-C4-O6-C7 -156°; C4-O6-C7-O8 0°; O6-C7-C9-C10 -104° | 0.00
2: C1-C2-C3-C4 172°; C2-C3-C4-C5 55°; C3-C4-O6-C7 -83°; C4-O6-C7-O8 -2°; O6-C7-C9-C10 -105° | 0.60
3: C1-C2-C3-C4 -175°; C2-C3-C4-C5 -67°; C3-C4-O6-C7 -81°; C4-O6-C7-O8 -1°; O6-C7-C9-C10 -97° | 0.65
4: C1-C2-C3-C4 -174°; C2-C3-C4-C5 -65°; C3-C4-O6-C7 -156°; C4-O6-C7-O8 1°; O6-C7-C9-C10 100° | 0.79
5: C1-C2-C3-C4 176°; C2-C3-C4-C5 57°; C3-C4-O6-C7 -158°; C4-O6-C7-O8 1°; O6-C7-C9-C10 96° | 1.00

C=CC[C@H](O)/C=C/C1CC1

1: C1-C2-C3-C4 -105°; C2-C3-C4-O5 62°; C3-C4-O5-H17 -48°; C3-C4-C6-C7 127°; C6-C7-C8-C9 146° | 0.00
2: C1-C2-C3-C4 106°; C2-C3-C4-O5 -61°; C3-C4-O5-H17 43°; C3-C4-C6-C7 -114°; C6-C7-C8-C9 -18° | 1.21
3: C1-C2-C3-C4 -105°; C2-C3-C4-O5 63°; C3-C4-O5-H17 -50°; C3-C4-C6-C7 126°; C6-C7-C8-C9 21° | 1.21
4: C1-C2-C3-C4 -121°; C2-C3-C4-O5 -172°; C3-C4-O5-H17 -171°; C3-C4-C6-C7 -120°; C6-C7-C8-C9 -86° | 1.35

CC1(C)SCC[C@H]2C[C@H](B(O)O)CC[C@H]2[C@H]1S

1: C8-C9-B10-O11 -102°; C9-B10-O11-H32 178°; C9-B10-O12-H33 3°; C15-C16-S17-H40 56°; C6 on C7 axial; B10 on C9 equatorial; C16 on C15 equatorial | 0.00
2: C8-C9-B10-O11 -63°; C9-B10-O11-H32 180°; C9-B10-O12-H33 0°; C15-C16-S17-H40 -176°; C6 on C7 axial; B10 on C9 equatorial; C16 on C15 equatorial | 1.00
3: C8-C9-B10-O11 159°; C9-B10-O11-H32 177°; C9-B10-O12-H33 -178°; C15-C16-S17-H40 -178°; C6 on C7 axial; B10 on C9 equatorial; C16 on C15 equatorial | 3.45
4: C8-C9-B10-O11 116°; C9-B10-O11-H32 -179°; C9-B10-O12-H33 180°; C15-C16-S17-H40 -177°; C6 on C7 axial; B10 on C9 equatorial; C16 on C15 equatorial | 3.62
5: C8-C9-B10-O11 22°; C9-B10-O11-H32 176°; C9-B10-O12-H33 -177°; C15-C16-S17-H40 91°; C6 on C7 equatorial; B10 on C9 axial; C16 on C15 axial | 4.35

CC1(C)SCC[C@H]2C[C@@H](B(O)O)CC[C@H]2[C@@H]1S

1: C8-C9-B10-O11 121°; C9-B10-O11-H32 0°; C9-B10-O12-H33 179°; C15-C16-S17-H40 -62°; C6 on C7 equatorial; B10 on C9 equatorial; C16 on C15 axial | 0.00
2: C8-C9-B10-O11 -51°; C9-B10-O11-H32 -177°; C9-B10-O12-H33 177°; C15-C16-S17-H40 155°; C6 on C7 axial; B10 on C9 axial; C16 on C15 equatorial | 1.10
3: C8-C9-B10-O11 131°; C9-B10-O11-H32 177°; C9-B10-O12-H33 -177°; C15-C16-S17-H40 -57°; C6 on C7 axial; B10 on C9 axial; C16 on C15 equatorial | 2.01
4: C8-C9-B10-O11 -51°; C9-B10-O11-H32 -177°; C9-B10-O12-H33 177°; C15-C16-S17-H40 24°; C6 on C7 axial; B10 on C9 axial; C16 on C15 equatorial | 2.37
5: C8-C9-B10-O11 -53°; C9-B10-O11-H32 1°; C9-B10-O12-H33 -2°; C15-C16-S17-H40 21°; C6 on C7 axial; B10 on C9 axial; C16 on C15 equatorial | 2.50